**Reaction enthalpies from bond strengths, computed (gas phase, 298.15 K, bond dissociation enthalpies in kJ/mol, ±2 kJ/mol)**

O=Cc1nc(Br)cs1 + chloromethane, CCl → Cc1nc(Br)cs1 + O=CCl: ΔH -29.5 kJ/mol
  broken: C-C in O=Cc1nc(Br)cs1 409.8, C-Cl in chloromethane, CCl 349.7
  formed: C-C in Cc1nc(Br)cs1 441.9, C-Cl in O=CCl 347.1

O=Cc1nc(C(F)(F)F)cs1 + water, O → O=C(O)c1nc(C(F)(F)F)cs1 + hydrogen, [H][H]: ΔH -11.0 kJ/mol
  broken: C-H in O=Cc1nc(C(F)(F)F)cs1 390.3, O-H in water, O 496.4
  formed: C-O in O=C(O)c1nc(C(F)(F)F)cs1 462.3, H-H in hydrogen, [H][H] 435.4